Geometry (calculated, isolated molecules, Å, at the energy minimum):

CCNS(=O)(=O)c1cccc([N+](=O)[O-])c1, C8H10N2O4S

25
C8H10N2O4S
C 3.021 -1.977 1.147
C 1.783 -1.694 0.321
N 2.037 -0.559 -0.568
S 0.964 -0.192 -1.734
O 0.694 -1.394 -2.449
O 1.454 0.987 -2.365
C -0.534 0.243 -0.895
C -1.529 -0.712 -0.713
C -2.689 -0.374 -0.023
C -2.853 0.908 0.484
C -1.842 1.836 0.282
N -2.011 3.196 0.816
O -1.109 3.995 0.618
O -3.041 3.436 1.428
C -0.679 1.536 -0.405
H 2.848 -2.830 1.799
H 3.276 -1.123 1.775
H 3.869 -2.195 0.501
H 0.925 -1.501 0.973
H 1.540 -2.544 -0.313
H 2.400 0.273 -0.124
H -1.393 -1.700 -1.128
H -3.468 -1.109 0.116
H -3.741 1.201 1.022
H 0.077 2.291 -0.566

Rotational constants (GHz): 0.914, 0.308, 0.302

CCc1cccc(S(=O)(=O)NC)c1, C9H13NO2S

26
C9H13NO2S
C 2.770 1.730 -1.572
C 1.649 2.079 -0.595
C 0.487 1.133 -0.727
C -0.562 1.402 -1.604
C -1.606 0.498 -1.780
C -1.620 -0.698 -1.074
C -0.577 -0.966 -0.191
S -0.611 -2.456 0.755
O -1.320 -3.437 0.001
O 0.709 -2.676 1.245
N -1.546 -2.139 2.057
C -1.112 -1.103 2.987
C 0.469 -0.067 -0.015
H 3.609 2.417 -1.466
H 3.131 0.718 -1.396
H 2.413 1.781 -2.600
H 2.030 2.044 0.426
H 1.307 3.099 -0.775
H -0.559 2.329 -2.162
H -2.404 0.722 -2.473
H -2.408 -1.424 -1.213
H -2.522 -2.108 1.797
H -1.132 -0.102 2.548
H -0.101 -1.333 3.309
H -1.767 -1.127 3.853
H 1.273 -0.318 0.663

Rotational constants (GHz): 1.227, 0.452, 0.410